## Isomers (computed, isolated molecules, 298.15 K)

### C9H14O2 (±0.2 kcal/mol)

isomer: enthalpy above the lowest of these (kcal/mol)
CC(=O)/C=C\[C@@H]1C[C@H]1CCO: 0.0
CC(=O)/C=C/[C@@H]1C[C@H]1CCO: 0.3
CC(=O)/C=C/[C@@H]1C[C@@H]1CCO: 1.2
CC(=O)/C=C\[C@@H]1C[C@@H]1CCO: 1.5

### C10H16BrNO2 (±0.2 kcal/mol)

CC(=O)[C@@H]1C[C@@H](C)[C@H](C(N)=O)[C@H](Br)C1: 3.0
CC(=O)[C@@H]1C[C@@H](Br)[C@H](C(N)=O)[C@@H](C)C1: 0.0
CC(=O)[C@@H]1C[C@@H](C)[C@@H](C(N)=O)[C@H](Br)C1: 2.7
CC(=O)[C@@H]1C[C@@H](Br)[C@@H](C(N)=O)[C@@H](C)C1: 1.6

### C12H10FN (±0.6 kcal/mol)

Fc1cccc(Cc2ccccc2)n1: 2.2
CC#C[C@@H](F)Cc1ccc(C#N)cc1: 47.7
N#CC1=CCC[C@@H]1c1ccc(F)cc1: 20.3
Nc1cccc(-c2ccc(F)cc2)c1: 0.0
N#Cc1ccc([C@@H]2CCC=C2F)cc1: 21.9
N#Cc1ccc(/C=C/C=C/CF)cc1: 32.8
Fc1ccc2ccc(C3CC3)cc2n1: 15.4
FCc1cccc(-c2ccncc2)c1: 9.3